## Calculated reaction thermochemistry (isolated molecules, 298.15 K, ±3 kJ/mol)

{"reaction": "COC(CN(C)C)NO = COC(CN(C)C)=NO + hydrogen, [H][H]", "type": "reverse of the hydrogenation of the C=N bond", "delta_h_kj_per_mol": 46.0, "gibbs_energy_of_reaction_kj_per_mol": 13.0, "log10_k": -2.3}
{"reaction": "COC(=NO)C(Cl)c1ccccc1 + hydrogen chloride, Cl = COC(Cc1ccccc1)=NO + chlorine, ClCl", "type": "reverse of the chlorination of a saturated carbon", "delta_h_kj_per_mol": 105.5, "gibbs_energy_of_reaction_kj_per_mol": 102.8, "log10_k": -18.0}
{"reaction": "CC(C)=NO + dimethyl ether, COC = COCC(C)=NO + methane, C", "type": "reverse of the exchange of groups with methane", "delta_h_kj_per_mol": -16.6, "gibbs_energy_of_reaction_kj_per_mol": -10.9, "log10_k": 1.9}
{"reaction": "CC(=O)CC=NO + CCOC = COCC(CC(C)=O)=NO + methane, C", "type": "reverse of the exchange of groups with methane", "delta_h_kj_per_mol": -26.0, "gibbs_energy_of_reaction_kj_per_mol": -14.2, "log10_k": 2.5}
{"reaction": "CCC(COC)=NO + fluoromethane, CF = COCC(CCF)=NO + methane, C", "type": "reverse of the exchange of groups with methane", "delta_h_kj_per_mol": -25.5, "gibbs_energy_of_reaction_kj_per_mol": -19.7, "log10_k": 3.5}
{"reaction": "COCCC(=NO)OC(=O)CCl + hydrogen chloride, Cl = COCCC(=NO)OC(C)=O + chlorine, ClCl", "type": "reverse of the chlorination of a saturated carbon", "delta_h_kj_per_mol": 92.0, "gibbs_energy_of_reaction_kj_per_mol": 88.2, "log10_k": -15.5}